Computed conformers (isolated molecules, atoms numbered as in the SMILES, hydrogens last, ±0.1 kcal/mol)

CC(C)(C)CC(C)(C)F:

| conformer | shape | energy above the lowest (kcal/mol) |
| --- | --- | --- |
| 1 | C1-C2-C5-C6 -167°; C2-C5-C6-C7 -50° | 0.00 |
| 2 | C1-C2-C5-C6 -49°; C2-C5-C6-C7 -54° | 0.90 |

CC(C)(C)CC(C)(C)O:

| conformer | shape | energy above the lowest (kcal/mol) |
| --- | --- | --- |
| 1 | C1-C2-C5-C6 168°; C2-C5-C6-C7 174°; C5-C6-O9-H27 -59° | 0.00 |
| 2 | C1-C2-C5-C6 48°; C2-C5-C6-C7 52°; C5-C6-O9-H27 58° | 0.74 |
| 3 | C1-C2-C5-C6 -77°; C2-C5-C6-C7 159°; C5-C6-O9-H27 -74° | 1.04 |

CC(C)(C)CC(C)(C)S(C)(=O)=O:

| conformer | shape | energy above the lowest (kcal/mol) |
| --- | --- | --- |
| 1 | C1-C2-C5-C6 168°; C2-C5-C6-C7 -80°; C5-C6-S9-C10 57° | 0.00 |
| 2 | C1-C2-C5-C6 75°; C2-C5-C6-C7 80°; C5-C6-S9-C10 -175° | 0.59 |
| 3 | C1-C2-C5-C6 -80°; C2-C5-C6-C7 175°; C5-C6-S9-C10 165° | 1.06 |
| 4 | C1-C2-C5-C6 -84°; C2-C5-C6-C7 -63°; C5-C6-S9-C10 53° | 1.53 |
| 5 | C1-C2-C5-C6 -174°; C2-C5-C6-C7 -164°; C5-C6-S9-C10 155° | 2.00 |

CC(C)(C=O)CC(=O)O:

| conformer | shape | energy above the lowest (kcal/mol) |
| --- | --- | --- |
| 1 | C1-C2-C4-O5 88°; C1-C2-C6-C7 -175°; C2-C6-C7-O8 2°; C6-C7-O9-H19 -179° | 0.00 |
| 2 | C1-C2-C4-O5 121°; C1-C2-C6-C7 62°; C2-C6-C7-O8 0°; C6-C7-O9-H19 180° | 0.11 |
| 3 | C1-C2-C4-O5 124°; C1-C2-C6-C7 166°; C2-C6-C7-O8 -107°; C6-C7-O9-H19 -4°; hydrogen bond O9-H···O5 1.84 Å | 0.87 |
| 4 | C1-C2-C4-O5 15°; C1-C2-C6-C7 53°; C2-C6-C7-O8 -115°; C6-C7-O9-H19 -178° | 0.93 |
| 5 | C1-C2-C4-O5 -2°; C1-C2-C6-C7 62°; C2-C6-C7-O8 6°; C6-C7-O9-H19 -179° | 1.51 |

19
CC(C)(C=O)CC(=O)O conformer 1, 0.00 kcal/mol
C -1.9264 -0.3293 0.2921
C -0.4211 -0.3537 -0.0069
C 0.2565 -1.3739 0.9032
C -0.2994 -0.7781 -1.4595
O -0.3138 -0.0104 -2.3888
C 0.1386 1.0518 0.1667
C 1.5883 1.1856 -0.2112
O 2.2962 0.3151 -0.6452
O 2.0294 2.4429 -0.0065
H -2.0922 -0.0552 1.3343
H -2.4385 0.3900 -0.3458
H -2.3697 -1.3124 0.1293
H -0.1813 -2.3617 0.7540
H 0.1037 -1.0999 1.9475
H 1.3240 -1.4365 0.7090
H -0.2570 -1.8705 -1.6295
H 0.0239 1.3841 1.2000
H -0.4139 1.7576 -0.4545
H 2.9527 2.4546 -0.2881

19
CC(C)(C=O)CC(=O)O conformer 2, 0.11 kcal/mol
C 0.2023 -1.4782 -0.7535
C -0.4974 -0.2028 -0.2737
C -0.4259 0.8760 -1.3591
C -1.9623 -0.5483 -0.1024
O -2.5912 -0.4528 0.9222
C 0.0412 0.2847 1.0650
C 1.4923 0.6769 1.0807
O 2.2677 0.6555 0.1594
O 1.8587 1.0824 2.3144
H -0.2812 -1.8599 -1.6538
H 0.1630 -2.2568 0.0092
H 1.2427 -1.2666 -0.9865
H -0.9131 0.5291 -2.2713
H 0.6117 1.1030 -1.5896
H -0.9234 1.7907 -1.0347
H -2.4472 -0.9135 -1.0289
H -0.0989 -0.4793 1.8315
H -0.5330 1.1439 1.4159
H 2.7937 1.3158 2.2550

19
CC(C)(C=O)CC(=O)O conformer 3, 0.87 kcal/mol
C -1.6301 -0.3173 0.9543
C -0.4367 -0.0445 0.0311
C -0.2978 -1.1900 -0.9767
C -0.7771 1.2061 -0.7413
O -0.1107 2.2170 -0.7816
C 0.8274 0.1267 0.8846
C 2.1310 0.0687 0.1100
O 2.8789 -0.8695 0.1623
O 2.4116 1.1337 -0.6559
H -1.4826 -1.2673 1.4658
H -1.7361 0.4656 1.7053
H -2.5589 -0.3796 0.3866
H -1.2193 -1.3151 -1.5461
H 0.5206 -1.0161 -1.6745
H -0.0949 -2.1189 -0.4454
H -1.7302 1.1571 -1.2968
H 0.8681 -0.6861 1.6062
H 0.7682 1.0708 1.4296
H 1.6686 1.7588 -0.6177

19
CC(C)(C=O)CC(=O)O conformer 4, 0.93 kcal/mol
C 0.4191 -1.4754 -0.3984
C -0.1455 -0.2972 0.3790
C -0.1067 -0.5749 1.8871
C -1.6094 -0.0768 0.0423
O -2.3084 -0.8784 -0.5226
C 0.6509 0.9921 0.1166
C 0.7853 1.3169 -1.3444
O 1.8100 1.3446 -1.9709
O -0.4191 1.5708 -1.9020
H 0.3663 -1.3037 -1.4729
H 1.4615 -1.6393 -0.1259
H -0.1500 -2.3765 -0.1822
H -0.6556 -1.4865 2.1197
H 0.9256 -0.7001 2.2133
H -0.5455 0.2470 2.4548
H -2.0290 0.8792 0.4113
H 0.1591 1.8321 0.6127
H 1.6546 0.8903 0.5229
H -0.2631 1.7357 -2.8406

CC(C)(C=O)CC(F)(F)F:

| conformer | shape | energy above the lowest (kcal/mol) |
| --- | --- | --- |
| 1 | C1-C2-C4-O5 -122°; C1-C2-C6-C7 -63°; C2-C6-C7-F8 -180° | 0.00 |
| 2 | C1-C2-C4-O5 -15°; C1-C2-C6-C7 -56°; C2-C6-C7-F8 -49° | 0.45 |
| 3 | C1-C2-C4-O5 0°; C1-C2-C6-C7 -77°; C2-C6-C7-F8 -71° | 1.36 |

19
CC(C)(C=O)CC(F)(F)F conformer 1, 0.00 kcal/mol
C 1.1830 -1.1149 -0.1450
C -0.1870 -0.4300 -0.1911
C -0.9580 -0.7370 1.0975
C -0.9599 -1.0999 -1.3140
O -1.4302 -0.5417 -2.2723
C -0.1139 1.0617 -0.5191
C 0.6114 1.9513 0.4533
F 0.5786 3.2207 0.0282
F 1.9038 1.6254 0.5982
F 0.0690 1.9405 1.6793
H 1.0541 -2.1969 -0.0899
H 1.7729 -0.8841 -1.0317
H 1.7435 -0.7998 0.7314
H -1.1322 -1.8112 1.1772
H -0.3919 -0.4240 1.9709
H -1.9227 -0.2309 1.1128
H -1.0699 -2.1942 -1.1857
H 0.3708 1.2002 -1.4849
H -1.1214 1.4648 -0.6152

19
CC(C)(C=O)CC(F)(F)F conformer 2, 0.45 kcal/mol
C 1.2455 0.3407 0.9699
C -0.1295 -0.0509 0.4495
C -0.7053 -1.2008 1.2899
C -1.1139 1.0944 0.6156
O -0.9253 2.0613 1.3067
C -0.1311 -0.5239 -1.0091
C 0.4465 0.4317 -2.0209
F -0.0594 1.6661 -1.8879
F 1.7766 0.5386 -1.9343
F 0.1702 0.0233 -3.2662
H 1.6383 1.2135 0.4551
H 1.1792 0.5833 2.0281
H 1.9456 -0.4847 0.8418
H -0.0703 -2.0816 1.1953
H -0.7471 -0.9172 2.3403
H -1.7111 -1.4701 0.9640
H -2.0785 0.9563 0.0878
H 0.4256 -1.4566 -1.0980
H -1.1558 -0.7235 -1.3276

19
CC(C)(C=O)CC(F)(F)F conformer 3, 1.36 kcal/mol
C -1.5683 0.6293 -0.2250
C -0.3884 -0.3288 -0.1489
C 0.3467 -0.4030 -1.4926
C -0.8872 -1.7387 0.1291
O -2.0410 -2.0520 0.2677
C 0.5549 -0.0124 1.0259
C 1.4961 1.1546 0.8639
F 2.4732 0.9034 -0.0175
F 0.8843 2.2743 0.4609
F 2.0914 1.4317 2.0315
H -1.2357 1.6334 -0.4739
H -2.1065 0.6606 0.7210
H -2.2678 0.2921 -0.9874
H 1.1918 -1.0906 -1.4533
H 0.7220 0.5758 -1.7818
H -0.3411 -0.7441 -2.2658
H -0.0849 -2.5019 0.1854
H 1.1965 -0.8697 1.2409
H -0.0361 0.1861 1.9201

CC(C)(C=O)CCO:

| conformer | shape | energy above the lowest (kcal/mol) |
| --- | --- | --- |
| 1 | C1-C2-C4-O5 135°; C1-C2-C6-C7 -44°; C2-C6-C7-O8 -50°; C6-C7-O8-H20 -43°; hydrogen bond O8-H···O5 2.16 Å | 0.00 |
| 2 | C1-C2-C4-O5 -123°; C1-C2-C6-C7 178°; C2-C6-C7-O8 64°; C6-C7-O8-H20 -83° | 0.73 |
| 3 | C1-C2-C4-O5 -104°; C1-C2-C6-C7 178°; C2-C6-C7-O8 62°; C6-C7-O8-H20 -170° | 0.92 |
| 4 | C1-C2-C4-O5 -120°; C1-C2-C6-C7 178°; C2-C6-C7-O8 174°; C6-C7-O8-H20 177° | 1.72 |
| 5 | C1-C2-C4-O5 -131°; C1-C2-C6-C7 53°; C2-C6-C7-O8 -81°; C6-C7-O8-H20 -178° | 1.96 |